Bond dissociation enthalpies (calculated, isolated molecules, 298.15 K, ±3 kJ/mol)

C#CBCC(C)=O:

{"bond": "C-B", "radicals_formed": "[C]#C + [BH]CC(C)=O", "bond_dissociation_enthalpy_kj_per_mol": 610.4}
{"bond": "C-H", "radicals_formed": "[C]#CBCC(C)=O + [H] (hydrogen atom)", "bond_dissociation_enthalpy_kj_per_mol": 550.3}
{"bond": "B-H", "radicals_formed": "C#C[B]CC(C)=O + [H] (hydrogen atom)", "bond_dissociation_enthalpy_kj_per_mol": 421.5}
{"bond": "C-H", "radicals_formed": "C#CBCC([CH2])=O + [H] (hydrogen atom)", "bond_dissociation_enthalpy_kj_per_mol": 403.9}
{"bond": "C-B", "radicals_formed": "[BH]C#C + [CH2]C(C)=O", "bond_dissociation_enthalpy_kj_per_mol": 395.9}
{"bond": "C-H", "radicals_formed": "C#CB[CH]C(C)=O + [H] (hydrogen atom)", "bond_dissociation_enthalpy_kj_per_mol": 380.9}
{"bond": "C-C", "radicals_formed": "C#CBC[C]=O + [CH3] (methyl radical)", "bond_dissociation_enthalpy_kj_per_mol": 354.3}
{"bond": "C-C", "radicals_formed": "C#CB[CH2] + C[C]=O (acetyl radical)", "bond_dissociation_enthalpy_kj_per_mol": 318.5}

CC(NCC1CCc2sccc21)c1nn[nH]n1:

{"bond": "C-H", "radicals_formed": "CC(NCC1CCc2s[c]cc21)c1nn[nH]n1 + [H] (hydrogen atom)", "bond_dissociation_enthalpy_kj_per_mol": 489.4}
{"bond": "C-H", "radicals_formed": "CC(NCC1CCc2sc[c]c21)c1nn[nH]n1 + [H] (hydrogen atom)", "bond_dissociation_enthalpy_kj_per_mol": 482.5}
{"bond": "N-H", "radicals_formed": "CC(NCC1CCc2sccc21)C1=N[N]N=N1 + [H] (hydrogen atom)", "bond_dissociation_enthalpy_kj_per_mol": 452.5}
{"bond": "C-C", "radicals_formed": "C[CH]NCC1CCc2sccc21 + [c]1nn[nH]n1", "bond_dissociation_enthalpy_kj_per_mol": 449.0}
{"bond": "C-H", "radicals_formed": "[CH2]C(NCC1CCc2sccc21)c1nn[nH]n1 + [H] (hydrogen atom)", "bond_dissociation_enthalpy_kj_per_mol": 431.7}
{"bond": "C-H", "radicals_formed": "CC(NCC1[CH]Cc2sccc21)c1nn[nH]n1 + [H] (hydrogen atom)", "bond_dissociation_enthalpy_kj_per_mol": 410.1}
{"bond": "N-H", "radicals_formed": "CC([N]CC1CCc2sccc21)c1nn[nH]n1 + [H] (hydrogen atom)", "bond_dissociation_enthalpy_kj_per_mol": 405.9}
{"bond": "C-H", "radicals_formed": "CC(N[CH]C1CCc2sccc21)c1nn[nH]n1 + [H] (hydrogen atom)", "bond_dissociation_enthalpy_kj_per_mol": 386.5}
{"bond": "C-H", "radicals_formed": "CC(NC[C]1CCc2sccc21)c1nn[nH]n1 + [H] (hydrogen atom)", "bond_dissociation_enthalpy_kj_per_mol": 365.2}
{"bond": "C-N", "radicals_formed": "CC([NH])c1nn[nH]n1 + [CH2]C1CCc2sccc21", "bond_dissociation_enthalpy_kj_per_mol": 362.3}
{"bond": "C-H", "radicals_formed": "CC(NCC1C[CH]c2sccc21)c1nn[nH]n1 + [H] (hydrogen atom)", "bond_dissociation_enthalpy_kj_per_mol": 358.2}
{"bond": "C-H", "radicals_formed": "C[C](NCC1CCc2sccc21)c1nn[nH]n1 + [H] (hydrogen atom)", "bond_dissociation_enthalpy_kj_per_mol": 336.2}
{"bond": "C-N", "radicals_formed": "C[CH]c1nn[nH]n1 + [NH]CC1CCc2sccc21", "bond_dissociation_enthalpy_kj_per_mol": 313.9}
{"bond": "C-C", "radicals_formed": "[CH2]NC(C)c1nn[nH]n1 + [CH]1CCc2sccc21", "bond_dissociation_enthalpy_kj_per_mol": 305.2}
{"bond": "C-C", "radicals_formed": "[CH3] (methyl radical) + [CH](NCC1CCc2sccc21)c1nn[nH]n1", "bond_dissociation_enthalpy_kj_per_mol": 304.8}

N#CC1(CNc2csnn2)CCC(C=O)C1:

{"bond": "C-C", "radicals_formed": "[C]#N + O=CC1CC[C](CNc2csnn2)C1", "bond_dissociation_enthalpy_kj_per_mol": 484.9}
{"bond": "C-H", "radicals_formed": "N#CC1(CNc2[c]snn2)CCC(C=O)C1 + [H] (hydrogen atom)", "bond_dissociation_enthalpy_kj_per_mol": 476.6}
{"bond": "C-N", "radicals_formed": "N#CC1(C[NH])CCC(C=O)C1 + [c]1csnn1", "bond_dissociation_enthalpy_kj_per_mol": 447.3}
{"bond": "C-H", "radicals_formed": "N#CC1(CNc2csnn2)[CH]CC(C=O)C1 + [H] (hydrogen atom)", "bond_dissociation_enthalpy_kj_per_mol": 416.0}
{"bond": "C-H", "radicals_formed": "N#CC1(CNc2csnn2)C[CH]C(C=O)C1 + [H] (hydrogen atom)", "bond_dissociation_enthalpy_kj_per_mol": 414.3}
{"bond": "C-H", "radicals_formed": "N#CC1(CNc2csnn2)[CH]C(C=O)CC1 + [H] (hydrogen atom)", "bond_dissociation_enthalpy_kj_per_mol": 411.8}
{"bond": "C-H", "radicals_formed": "N#CC1([CH]Nc2csnn2)CCC(C=O)C1 + [H] (hydrogen atom)", "bond_dissociation_enthalpy_kj_per_mol": 382.2}
{"bond": "N-H", "radicals_formed": "N#CC1(C[N]c2csnn2)CCC(C=O)C1 + [H] (hydrogen atom)", "bond_dissociation_enthalpy_kj_per_mol": 379.9}
{"bond": "C-H", "radicals_formed": "N#CC1(CNc2csnn2)CCC([C]=O)C1 + [H] (hydrogen atom)", "bond_dissociation_enthalpy_kj_per_mol": 379.3}
{"bond": "C-H", "radicals_formed": "N#CC1(CNc2csnn2)CC[C](C=O)C1 + [H] (hydrogen atom)", "bond_dissociation_enthalpy_kj_per_mol": 366.1}
{"bond": "C-C", "radicals_formed": "N#CC1(CNc2csnn2)C[CH]CC1 + [CH]=O (formyl radical)", "bond_dissociation_enthalpy_kj_per_mol": 339.8}
{"bond": "C-N", "radicals_formed": "[CH2]C1(C#N)CCC(C=O)C1 + [NH]c1csnn1", "bond_dissociation_enthalpy_kj_per_mol": 318.1}
{"bond": "C-C", "radicals_formed": "N#C[C]1CCC(C=O)C1 + [CH2]Nc1csnn1", "bond_dissociation_enthalpy_kj_per_mol": 301.2}